Vibrations of CCO[C@]1([C@@H](CF)NN[C@@H]2CCCN2)CNCCCOC1, C14H29FN4O2, calculated (gas phase, harmonic)

Frequencies (harmonic, cm-1): 20, 28, 35, 42, 51, 64, 74, 93, 103, 123, 144, 190, 198, 221, 233, 235, 245, 269, 276, 288, 308, 328, 344, 353, 364, 399, 436, 445, 490, 509, 531, 565, 644, 662, 709, 738, 758, 770, 784, 818, 825, 834, 874, 878, 883, 896, 910, 913, 921, 922, 949, 954, 970, 992, 1004, 1019, 1025, 1044, 1059, 1075, 1086, 1092, 1116, 1127, 1134, 1142, 1149, 1154, 1166, 1185, 1197, 1206, 1208, 1223, 1243, 1247, 1260, 1264, 1270, 1287, 1293, 1303, 1316, 1317, 1325, 1336, 1341, 1357, 1372, 1375, 1377, 1388, 1395, 1403, 1404, 1408, 1417, 1429, 1433, 1464, 1472, 1480, 1490, 1491, 1492, 1506, 1507, 1508, 1510, 1511, 1520, 1527, 1528, 1535, 1539, 2998, 3002, 3004, 3009, 3014, 3017, 3036, 3045, 3048, 3056, 3056, 3060, 3063, 3064, 3074, 3076, 3076, 3091, 3092, 3109, 3110, 3129, 3129, 3134, 3135, 3444, 3484, 3520, 3556
Zero-point energy: 1180.1 kJ/mol
Entropy at 298.15 K (vibrations below 60 cm^-1 counted as 60): 646.2 J/(mol K)
Rotational constants (GHz): 0.367, 0.219, 0.186